Isomers of C9H9NO5S (computed, isolated molecules, 298.15 K, from a machine-learned potential, ±0.7 kcal/mol)

{"isomer": "COC(=O)NS(=O)(=O)c1ccccc1C=O", "enthalpy_above_the_lowest_of_these_kcal_per_mol": 0.0}
{"isomer": "CC(=O)c1ccc(S(C)(=O)=O)c([N+](=O)[O-])c1", "enthalpy_above_the_lowest_of_these_kcal_per_mol": 67.3}